**Electron affinities of radicals, calculated (gas phase, 298.15 K, machine-learned potential, ±0.5 kcal/mol)**

| radical | anion | electron affinity (kcal/mol) |
| --- | --- | --- |
| N#C[C](O)CC(=O)O | N#C[C-](O)CC(=O)O | 38.5 |
| N#CC(O)[CH]C(=O)O | N#CC(O)[CH-]C(=O)O | 64.8 |
| N#CC(O)CC([O])=O | N#CC(O)CC(=O)[O-] | 103.4 |
| [CH2]C(=O)OC(C)(O)C#N | [CH2-]C(=O)OC(C)(O)C#N | 60.9 |